Conformers (computed, isolated molecules, atoms numbered as in the SMILES, hydrogens last, ±0.1 kcal/mol)

**C1CCS[C@H]2CCNCC[C@@H]2CC1**

conformer,shape,relative energy (kcal/mol)
1,differs in other angles,0.00
2,differs in other angles,0.09
3,differs in other angles,1.34
4,differs in other angles,1.87
5,differs in other angles,7.78

**C1CCSC[C@H](N[C@H]2C[C@@H]3CCCO[C@@H]3C2)CC1**

conformer,shape,relative energy (kcal/mol)
1,C5-C6-N7-C8 173°; C6-N7-C8-C9 84°; C9 on C10 axial; C16 on C15 equatorial,0.00
2,C5-C6-N7-C8 131°; C6-N7-C8-C9 -66°; C9 on C10 axial; C16 on C15 equatorial,1.19
3,C5-C6-N7-C8 80°; C6-N7-C8-C9 66°; C9 on C10 axial; C16 on C15 equatorial,1.47
4,C5-C6-N7-C8 165°; C6-N7-C8-C9 175°; C9 on C10 axial; C16 on C15 equatorial,1.90
5,C5-C6-N7-C8 176°; C6-N7-C8-C9 178°,3.15

**C1CCSC[C@H](N[C@@H]2C[C@H]3CCCO[C@H]3C2)CC1**

conformer,shape,relative energy (kcal/mol)
1,C5-C6-N7-C8 175°; C6-N7-C8-C9 -75°; C9 on C10 axial; C16 on C15 equatorial,0.00
2,C5-C6-N7-C8 65°; C6-N7-C8-C9 -174°; C9 on C10 axial; C16 on C15 equatorial,0.00
3,C5-C6-N7-C8 176°; C6-N7-C8-C9 -62°,1.24
4,C5-C6-N7-C8 174°; C6-N7-C8-C9 -59°; C9 on C10 axial; C16 on C15 equatorial,1.72
5,C5-C6-N7-C8 78°; C6-N7-C8-C9 -175°; C9 on C10 equatorial; C16 on C15 axial,2.44

**C1CCSC[C@H](O[C@]23CCCCC[C@H]2CCCC3)CC1**

conformer,shape,relative energy (kcal/mol)
1,C5-C6-O7-C8 109°; C6-O7-C8-C9 -57°; O7 on C8 axial; C9 on C8 equatorial; C13 on C14 axial,0.00
2,C5-C6-O7-C8 162°; C6-O7-C8-C9 86°; O7 on C8 axial; C9 on C8 equatorial; C13 on C14 axial,1.33
3,C5-C6-O7-C8 166°; C6-O7-C8-C9 -31°; O7 on C8 axial; C9 on C8 equatorial; C13 on C14 axial,1.54
4,C5-C6-O7-C8 77°; C6-O7-C8-C9 162°; O7 on C8 equatorial; C9 on C8 axial; C13 on C14 equatorial,2.34
5,C5-C6-O7-C8 113°; C6-O7-C8-C9 -172°,5.52